**Computed geometry (gas phase, Å, at the energy minimum)**

O/N=C\[C@@H]1C[C@](Br)(Nc2cc[nH]n2)c2c1ccc1ccoc21, C15H13BrN4O2:

Rotational constants (GHz): 0.298, 0.200, 0.148

35
O/N=C\[C@@H]1C[C@](Br)(Nc2cc[nH]n2)c2c1ccc1ccoc21 C15H13BrN4O2
O 3.6715 -2.0044 2.2209
N 3.3193 -0.8511 2.9426
C 2.4625 -0.1502 2.3078
C 1.8691 -0.4520 0.9682
C 1.4164 0.8121 0.2173
C 0.2299 0.3605 -0.6374
Br 1.0367 -0.4535 -2.3625
N -0.7423 1.3226 -0.9520
C -0.4297 2.4863 -1.6494
C -1.3407 3.2677 -2.3949
C -0.5812 4.3151 -2.8591
N 0.6680 4.1239 -2.3924
N 0.7901 3.0043 -1.6462
C -0.3169 -0.7981 0.1191
C 0.5953 -1.2685 1.0517
C 0.3102 -2.3601 1.8786
C -0.9165 -3.0018 1.7789
C -1.8509 -2.5416 0.8413
C -3.1859 -2.9211 0.4478
C -3.5467 -2.0646 -0.5309
O -2.5596 -1.1514 -0.8131
C -1.5313 -1.4534 0.0291
H 4.3465 -2.3934 2.7808
H 2.1473 0.7387 2.8413
H 2.5993 -1.0059 0.3751
H 1.0219 1.5424 0.9288
H 2.1961 1.2863 -0.3665
H -1.6141 0.9131 -1.2521
H -2.3863 3.0873 -2.5656
H -0.8338 5.1594 -3.4749
H 1.4819 4.6830 -2.5590
H 1.0494 -2.6979 2.5913
H -1.1476 -3.8435 2.4163
H -3.7879 -3.7221 0.8386
H -4.4401 -1.9681 -1.1196

O/N=C/[C@@H]1C[C@@H](Br)C[C@@]1(F)C(F)F, C7H9BrF3NO:

Rotational constants (GHz): 0.701, 0.389, 0.311

22
O/N=C/[C@@H]1C[C@@H](Br)C[C@@]1(F)C(F)F C7H9BrF3NO
O -2.9214 2.6930 -0.2232
N -1.9061 1.9899 0.4322
C -1.1659 1.3805 -0.4069
C -0.0219 0.5756 0.1043
C 1.3358 0.9241 -0.5109
C 2.2144 -0.2506 -0.0997
Br 2.9206 0.0540 1.7024
C 1.2881 -1.4751 -0.1194
C -0.1328 -0.9183 -0.2138
F -0.5822 -1.0508 -1.5296
C -1.1531 -1.6502 0.6336
F -0.8039 -1.5475 1.9380
F -1.1534 -2.9654 0.3139
H -3.3876 3.1122 0.5032
H -1.3608 1.4443 -1.4742
H 0.0320 0.6871 1.1881
H 1.7223 1.8860 -0.1868
H 1.2511 0.9285 -1.6010
H 3.0992 -0.3702 -0.7134
H 1.4709 -2.0875 -1.0007
H 1.4162 -2.1009 0.7593
H -2.1613 -1.2590 0.5043

O/N=C/[C@@H]1C[C@@H](Br)C[C@]1(F)C(F)F, C7H9BrF3NO:

Rotational constants (GHz): 0.820, 0.363, 0.288

22
O/N=C/[C@@H]1C[C@@H](Br)C[C@]1(F)C(F)F C7H9BrF3NO
O 3.3307 0.3173 0.8921
N 2.2306 0.3010 0.0303
C 1.4550 -0.6692 0.3070
C 0.2085 -0.8774 -0.5008
C 0.0903 0.0469 -1.7172
C -0.4102 1.3697 -1.1343
Br -1.5218 2.3396 -2.4075
C -1.1674 1.0165 0.1597
C -1.0608 -0.4979 0.2776
F -2.1342 -1.0738 -0.4034
C -1.1852 -1.0374 1.6908
F -0.3362 -0.3920 2.5278
F -0.8499 -2.3504 1.7121
H 3.8386 1.0660 0.5719
H 1.6874 -1.3459 1.1240
H 0.1440 -1.9311 -0.7719
H 1.0281 0.1646 -2.2517
H -0.6576 -0.3619 -2.3933
H 0.4129 2.0435 -0.9316
H -2.2121 1.3154 0.1337
H -0.6899 1.4921 1.0142
H -2.2006 -0.9356 2.0705

O/N=C/[C@@H]1C[C@H](Br)C[C@@]1(F)C(F)F, C7H9BrF3NO:

Rotational constants (GHz): 0.776, 0.317, 0.253

22
O/N=C/[C@@H]1C[C@H](Br)C[C@@]1(F)C(F)F C7H9BrF3NO
O 0.4240 2.6458 -2.9741
N 0.8605 1.6059 -2.1489
C -0.1175 1.0928 -1.5141
C 0.1547 -0.0382 -0.5836
C -0.6955 -1.2905 -0.8215
C -0.4297 -2.0733 0.4529
Br -1.6827 -3.5283 0.7275
C -0.4822 -1.0321 1.5720
C -0.1399 0.2974 0.8893
F -1.2481 1.1391 0.9430
C 0.9848 1.0677 1.5512
F 2.1055 0.3005 1.5430
F 0.6748 1.3177 2.8427
H 1.2363 2.9356 -3.3949
H -1.1291 1.4672 -1.6431
H 1.2119 -0.2987 -0.6622
H -1.7523 -1.0230 -0.8798
H -0.4205 -1.8311 -1.7235
H 0.5447 -2.5529 0.4090
H -1.4905 -0.9458 1.9708
H 0.1912 -1.2677 2.3919
H 1.1995 2.0119 1.0525